## Calculated bonds broken and formed (isolated molecules, 298.15 K, bond dissociation enthalpies in kJ/mol, ±2 kJ/mol)

CC(=O)c1ncc(C(=O)O)cn1 + N → NC(=O)c1ncc(C(=O)O)cn1 + C: ΔH -55.4 kJ/mol
  broken: C-C in CC(=O)c1ncc(C(=O)O)cn1 359.3, N-H in N 448.6
  formed: C-N in NC(=O)c1ncc(C(=O)O)cn1 425.3, C-H in C 438.0

OCCn1ccnn1 + [H][H] → c1c[nH]nn1 + CCO: ΔH -33.8 kJ/mol
  broken: N-C in OCCn1ccnn1 410.8, H-H in [H][H] 435.4
  formed: N-H in c1c[nH]nn1 453.7, C-H in CCO 426.3

C[Si](C)(C)CC(=O)CC(O)CCl + [H][H] → CCl + C[Si](C)(C)CC(=O)CCO: ΔH -15.4 kJ/mol
  broken: C-C in C[Si](C)(C)CC(=O)CC(O)CCl 362.0, H-H in [H][H] 435.4
  formed: C-H in CCl 414.8, C-H in C[Si](C)(C)CC(=O)CCO 398.0